# Conformers (computed, isolated molecules, atoms numbered as in the SMILES, hydrogens last, machine-learned potential, ±0.1 kcal/mol)

## C#CC/C=C\OC(C)=O

conformer	shape	ΔE (kcal/mol)
1	C2-C3-C4-C5 128°; C4-C5-O6-C7 -179°; C5-O6-C7-C8 179°	0.00
2	C2-C3-C4-C5 -121°; C4-C5-O6-C7 179°; C5-O6-C7-C8 -179°	0.02
3	C2-C3-C4-C5 -129°; C4-C5-O6-C7 177°; C5-O6-C7-C8 179°	0.02

## CC#C/C=C\OCB(O)O

conformer	shape	ΔE (kcal/mol)
1	C4-C5-O6-C7 -180°; C5-O6-C7-B8 -178°; O6-C7-B8-O9 1°; C7-B8-O9-H18 0°; C7-B8-O10-H19 -179°	0.00
2	C4-C5-O6-C7 134°; C5-O6-C7-B8 -89°; O6-C7-B8-O9 -4°; C7-B8-O9-H18 2°; C7-B8-O10-H19 179°	0.81
3	C4-C5-O6-C7 16°; C5-O6-C7-B8 -85°; O6-C7-B8-O9 -10°; C7-B8-O9-H18 4°; C7-B8-O10-H19 -5°	3.39
4	C4-C5-O6-C7 3°; C5-O6-C7-B8 -72°; O6-C7-B8-O9 175°; C7-B8-O9-H18 176°; C7-B8-O10-H19 178°	5.70
5	C4-C5-O6-C7 3°; C5-O6-C7-B8 -73°; O6-C7-B8-O9 -10°; C7-B8-O9-H18 179°; C7-B8-O10-H19 176°	5.83

## O=C(NC1CC1)c1cc(S)nnc1CCCc1cccnn1

conformer	shape	ΔE (kcal/mol)
1	O1-C2-N3-C4 -165°; C2-N3-C4-C5 -98°; O1-C2-C7-C8 -116°; C8-C9-S10-H30 -180°; N12-C13-C14-C15 -101°	0.00
2	O1-C2-N3-C4 1°; C2-N3-C4-C5 -140°; O1-C2-C7-C8 -121°; C8-C9-S10-H30 -179°; N12-C13-C14-C15 84°	0.36
3	O1-C2-N3-C4 6°; C2-N3-C4-C5 175°; O1-C2-C7-C8 -26°; C8-C9-S10-H30 179°; N12-C13-C14-C15 -79°	0.44
4	O1-C2-N3-C4 178°; C2-N3-C4-C5 -62°; O1-C2-C7-C8 111°; C8-C9-S10-H30 179°; N12-C13-C14-C15 -89°	2.10
5	O1-C2-N3-C4 1°; C2-N3-C4-C5 -144°; O1-C2-C7-C8 -58°; C8-C9-S10-H30 180°; N12-C13-C14-C15 -58°	3.34

## CN(C)C=C=Cc1ccc(C(F)(F)F)cc1

conformer	shape	ΔE (kcal/mol)
1	C1-N2-C4-C5 141°; C5-C6-C7-C8 -2°; C9-C10-C11-F12 178°	0.00
2	C1-N2-C4-C5 -143°; C5-C6-C7-C8 180°; C9-C10-C11-F12 -17°	0.18
3	C1-N2-C4-C5 -142°; C5-C6-C7-C8 -179°; C9-C10-C11-F12 35°	0.21